Bond strengths (calculated, gas phase, 298.15 K, ±2 kJ/mol):

CC(=O)NC1CC(S)CO1

bond: radicals formed; bond dissociation enthalpy (kJ/mol)
N-H: CC(=O)[N]C1CC(S)CO1 + [H]; 448.5
C-H: [CH2]C(=O)NC1CC(S)CO1 + [H]; 413.0
C-H: CC(=O)NC1[CH]C(S)CO1 + [H]; 407.7
C-N: C[C]=O + [NH]C1CC(S)CO1; 401.6
C-N: CC([NH])=O + SC1C[CH]OC1; 395.4
C-H: CC(=O)NC1C[C](S)CO1 + [H]; 392.8
C-H: CC(=O)N[C]1CC(S)CO1 + [H]; 390.6
C-H: CC(=O)NC1CC(S)[CH]O1 + [H]; 390.4
C-C: [CH3] + O=[C]NC1CC(S)CO1; 370.0
S-H: CC(=O)NC1CC([S])CO1 + [H]; 364.7
C-S: CC(=O)NC1C[CH]CO1 + [SH]; 306.6

Cc1cocc1Cl

C-H: Cc1co[c]c1Cl + [H]; 507.3
C-H: Cc1[c]occ1Cl + [H]; 501.8
C-C: [CH3] + Clc1[c]coc1; 472.7
C-Cl: Cc1[c]coc1 + [Cl]; 424.7
C-H: [CH2]c1cocc1Cl + [H]; 381.2

O=[N+]([O-])c1cccc(C=COc2ccccc2)c1

C-C: O=[N+]([O-])c1c[c]ccc1 + [CH]=COc1ccccc1; 505.5
C-H: O=[N+]([O-])c1[c]ccc(C=COc2ccccc2)c1 + [H]; 484.5
C-H: O=[N+]([O-])c1[c]c(C=COc2ccccc2)ccc1 + [H]; 481.0
C-H: O=[N+]([O-])c1cccc(C=COc2[c]cccc2)c1 + [H]; 476.4
C-H: O=[N+]([O-])c1cccc(C=COc2cc[c]cc2)c1 + [H]; 475.6
C-H: O=[N+]([O-])c1c[c]cc(C=COc2ccccc2)c1 + [H]; 473.9
C-H: O=[N+]([O-])c1cc[c]c(C=COc2ccccc2)c1 + [H]; 473.4
C-H: O=[N+]([O-])c1cccc(C=COc2c[c]ccc2)c1 + [H]; 472.8
C-H: O=[N+]([O-])c1cccc(C=[C]Oc2ccccc2)c1 + [H]; 456.7
C-H: O=[N+]([O-])c1cccc([C]=COc2ccccc2)c1 + [H]; 447.6
C-O: [CH]=Cc1cccc([N+](=O)[O-])c1 + [O]c1ccccc1; 336.2
C-N: O=[N+][O-] + [c]1cccc(C=COc2ccccc2)c1; 309.4
C-O: [O]C=Cc1cccc([N+](=O)[O-])c1 + [c]1ccccc1; 305.4